Computed geometry and vibrations of CS[C@H]1CNCN[C@@H]1F, C5H11FN2S (isolated molecules, Å, at the energy minimum)

Harmonic vibrations (cm^-1): 62, 106, 159, 182, 193, 256, 320, 362, 375, 441, 478, 520, 631, 738, 773, 797, 868, 913, 949, 981, 985, 997, 1059, 1088, 1111, 1130, 1167, 1173, 1211, 1249, 1324, 1341, 1358, 1367, 1381, 1398, 1401, 1474, 1480, 1487, 1496, 1498, 1506, 3028, 3035, 3052, 3054, 3056, 3116, 3130, 3141, 3167, 3495, 3517
Zero-point energy: 4.623 eV
Entropy at 298.15 K (vibrations below 60 cm^-1 counted as 60): 397.7 J/(mol K)
Rotational constants (GHz): 2.321, 1.030, 0.768

20
CS[C@H]1CNCN[C@@H]1F
H -2.7200 1.6790 0.8545
H -2.7564 0.1375 1.7459
S -0.5717 1.1729 1.8164
C 1.3263 0.8375 -0.0825
H 1.4217 0.6578 -2.1078
H -0.7898 0.8946 -0.5535
C -0.1378 0.4644 0.2128
F -1.5750 -1.4232 0.3020
H 0.3116 -1.4865 0.9889
H -2.7201 1.6817 2.6241
C 1.6079 -1.2032 -1.3139
H 1.9277 -1.6082 -2.2703
H 1.9465 0.5054 0.7552
H 1.4228 1.9193 -0.1431
N 0.2274 -1.6154 -1.0728
H -0.3659 -1.2915 -1.8299
N 1.8491 0.2289 -1.2961
H 2.2220 -1.6523 -0.5311
C -2.3728 1.1519 1.7405
C -0.2534 -1.0505 0.1607